Reaction energies, calculated (gas phase, 298.15 K, ±0.6 kcal/mol):

reaction	type	reaction enthalpy (kcal/mol)
ClC1OCNC2CCCC21 + Cl = C1CC2COCNC2C1 + ClCl	reverse of the chlorination of a saturated carbon	34.3
ClC12CCCC1COCN2 + Cl = C1CC2COCNC2C1 + ClCl	reverse of the chlorination of a saturated carbon	37.6
ClC1CC2COCOC2C1 + Cl = C1CC2COCOC2C1 + ClCl	reverse of the chlorination of a saturated carbon	31.2
ClC1CCC2OCOCC12 + Cl = C1CC2COCOC2C1 + ClCl	reverse of the chlorination of a saturated carbon	31.7
ClC12CCOC1OCOC2 + Cl = C1CC2COCOC2O1 + ClCl	reverse of the chlorination of a saturated carbon	31.7
ClC1COC2OCOCC12 + Cl = C1CC2COCOC2O1 + ClCl	reverse of the chlorination of a saturated carbon	29.5